# Isomers, calculated (isolated molecules, 298.15 K, machine-learned potential, ±0.3 kcal/mol)

## C16H20ClN2O3PS

isomer: enthalpy above the lowest of these (kcal/mol)
CP(C)[C@](O)(Cc1ccc([N+](=O)[O-])c(C#N)c1)C[C@H]1CS[C@@H](Cl)C1: 2.9
CP(C)[C@](O)(Cc1ccc([N+](=O)[O-])c(C#N)c1)C[C@@H]1CS[C@H](Cl)C1: 2.5
CP(C)[C@](O)(Cc1ccc([N+](=O)[O-])c(C#N)c1)C[C@H]1CS[C@H](Cl)C1: 1.4
CP(C)[C@](O)(Cc1ccc([N+](=O)[O-])c(C#N)c1)C[C@@H]1CS[C@@H](Cl)C1: 0.0

## C10H16N2OSi

C[Si](C)(C/C=N/O)c1ccccc1N: 1.4
C[Si](C)(C/C=N\O)c1ccccc1N: 0.0

## C12H21BrF2N2O4S

CC(=O)N[C@]1(S(N)(=O)=O)C[C@H](Br)CC[C@@H](CO)[C@@]1(C)C(F)F: 2.2
CC(=O)N[C@]1(S(N)(=O)=O)C[C@H](Br)CC[C@H](CO)[C@@]1(C)C(F)F: 1.5
CC(=O)N[C@]1(S(N)(=O)=O)C[C@@H](Br)CC[C@H](CO)[C@@]1(C)C(F)F: 1.2
CC(=O)N[C@]1(S(N)(=O)=O)C[C@H](Br)CC[C@@H](CO)[C@]1(C)C(F)F: 0.0